# Vibrations of C[C@H]1[C@@H](C(=O)Nc2ncc[nH]2)OC[C@]1(CO)N(C)C, C12H20N4O3, computed (gas phase, harmonic)

Frequencies (harmonic, cm-1): 24, 37, 42, 62, 97, 111, 119, 160, 174, 186, 219, 234, 251, 276, 278, 317, 332, 338, 352, 377, 409, 418, 429, 488, 496, 521, 576, 580, 613, 658, 673, 696, 711, 721, 748, 752, 760, 838, 869, 869, 882, 934, 943, 973, 997, 1012, 1026, 1035, 1070, 1078, 1087, 1092, 1107, 1119, 1126, 1134, 1151, 1176, 1182, 1185, 1202, 1228, 1243, 1256, 1275, 1300, 1304, 1314, 1332, 1352, 1363, 1370, 1391, 1399, 1420, 1450, 1453, 1481, 1487, 1492, 1505, 1507, 1514, 1522, 1528, 1537, 1539, 1549, 1553, 1645, 1725, 2974, 2979, 3012, 3041, 3051, 3059, 3082, 3087, 3097, 3109, 3120, 3122, 3133, 3142, 3160, 3266, 3294, 3601, 3612, 3695
Zero-point energy: 208.7 kcal/mol
Entropy at 298.15 K (vibrations below 60 cm^-1 counted as 60): 572.3 J/(mol K)
Rotational constants (GHz): 0.984, 0.179, 0.174